Bonds broken and formed, computed (isolated molecules, 298.15 K, bond dissociation enthalpies in kJ/mol, ±2 kJ/mol)

CCc1oc(C(N)=O)cc1CN + water (O) -> methanol (CO) + Cc1oc(C(N)=O)cc1CN; broken C-C in CCc1oc(C(N)=O)cc1CN 306.8, O-H in water (O) 496.4; formed C-O in methanol (CO) 384.1, C-H in Cc1oc(C(N)=O)cc1CN 357.0; ΔH 803.2 - 741.1 = 62.1 kJ/mol

CCC(CCO)OC(C)=O + hydrogen fluoride (F) -> CC(=O)OC(F)CCO + ethane (CC); broken C-C in CCC(CCO)OC(C)=O 384.3, F-H in hydrogen fluoride (F) 570.3; formed C-F in CC(=O)OC(F)CCO 489.6, C-H in ethane (CC) 422.8; ΔH 954.6 - 912.4 = 42.2 kJ/mol